## Bond strengths, computed (gas phase, 298.15 K, some bonds left out, from a machine-learned potential, ±0.6 kcal/mol)

### O=[N+]([O-])c1[nH]ncc1C(O)c1ccccc1

bond,radicals formed,bond dissociation enthalpy (kcal/mol)
C-C,O=[N+]([O-])c1[c]cn[nH]1 + O[CH]c1ccccc1,98.0
C-O,O=[N+]([O-])c1[nH]ncc1[CH]c1ccccc1 + hydroxyl radical ([OH]),76.7
C-C,O=[N+]([O-])c1[nH]ncc1[CH]O + phenyl radical ([c]1ccccc1),86.2
N-H,O=[N+]([O-])C1=C(C(O)c2ccccc2)C=N[N]1 + hydrogen atom ([H]),110.3
C-H,O=[N+]([O-])c1[nH]n[c]c1C(O)c1ccccc1 + hydrogen atom ([H]),119.3
C-H,O=[N+]([O-])c1[nH]ncc1[C](O)c1ccccc1 + hydrogen atom ([H]),72.1
O-H,[O]C(c1ccccc1)c1cn[nH]c1[N+](=O)[O-] + hydrogen atom ([H]),107.6
C-H,O=[N+]([O-])c1[nH]ncc1C(O)c1[c]cccc1 + hydrogen atom ([H]),112.7
C-H,O=[N+]([O-])c1[nH]ncc1C(O)c1c[c]ccc1 + hydrogen atom ([H]),112.9
C-H,O=[N+]([O-])c1[nH]ncc1C(O)c1cc[c]cc1 + hydrogen atom ([H]),113.0

### O=[N+]([O-])c1cc(B(O)O)cc(C(F)(F)F)c1C(F)(F)F

bond,radicals formed,bond dissociation enthalpy (kcal/mol)
C-B,O=[N+]([O-])c1c[c]cc(C(F)(F)F)c1C(F)(F)F + O[B]O,119.2
B-O,O=[N+]([O-])c1cc([B]O)cc(C(F)(F)F)c1C(F)(F)F + hydroxyl radical ([OH]),148.8
C-C,O=[N+]([O-])c1cc(B(O)O)c[c]c1C(F)(F)F + F[C](F)F,103.0
C-F,O=[N+]([O-])c1cc(B(O)O)cc([C](F)F)c1C(F)(F)F + fluorine atom ([F]),117.5
C-C,O=[N+]([O-])c1[c]c(C(F)(F)F)cc(B(O)O)c1 + F[C](F)F,99.1
C-F,O=[N+]([O-])c1cc(B(O)O)cc(C(F)(F)F)c1[C](F)F + fluorine atom ([F]),120.1
C-H,O=[N+]([O-])c1[c]c(B(O)O)cc(C(F)(F)F)c1C(F)(F)F + hydrogen atom ([H]),116.2
O-H,[O]B(O)c1cc([N+](=O)[O-])c(C(F)(F)F)c(C(F)(F)F)c1 + hydrogen atom ([H]),116.0
C-H,O=[N+]([O-])c1cc(B(O)O)[c]c(C(F)(F)F)c1C(F)(F)F + hydrogen atom ([H]),112.1

### O=[N+]([O-])c1cc(CCO)cc(CCc2ccccn2)c1

bond,radicals formed,bond dissociation enthalpy (kcal/mol)
C-C,O=[N+]([O-])c1c[c]cc(CCc2ccccn2)c1 + [CH2]CO,106.6
C-C,[CH2]c1cc(CCc2ccccn2)cc([N+](=O)[O-])c1 + [CH2]O,77.7
C-O,[CH2]Cc1cc(CCc2ccccn2)cc([N+](=O)[O-])c1 + hydroxyl radical ([OH]),96.6
C-C,O=[N+]([O-])c1c[c]cc(CCO)c1 + [CH2]Cc1ccccn1,108.3
C-C,[CH2]c1cc(CCO)cc([N+](=O)[O-])c1 + [CH2]c1ccccn1,71.1
C-C,[CH2]Cc1cc(CCO)cc([N+](=O)[O-])c1 + [c]1ccccn1,103.7
C-H,O=[N+]([O-])c1[c]c(CCO)cc(CCc2ccccn2)c1 + hydrogen atom ([H]),115.7
C-H,O=[N+]([O-])c1cc([CH]CO)cc(CCc2ccccn2)c1 + hydrogen atom ([H]),90.3
C-H,O=[N+]([O-])c1cc(C[CH]O)cc(CCc2ccccn2)c1 + hydrogen atom ([H]),94.4
O-H,[O]CCc1cc(CCc2ccccn2)cc([N+](=O)[O-])c1 + hydrogen atom ([H]),107.2
C-H,O=[N+]([O-])c1cc(CCO)[c]c(CCc2ccccn2)c1 + hydrogen atom ([H]),111.5
C-H,O=[N+]([O-])c1cc([CH]Cc2ccccn2)cc(CCO)c1 + hydrogen atom ([H]),92.6
C-H,O=[N+]([O-])c1cc(C[CH]c2ccccn2)cc(CCO)c1 + hydrogen atom ([H]),89.3
C-H,O=[N+]([O-])c1cc(CCO)cc(CCc2[c]cccn2)c1 + hydrogen atom ([H]),113.0
C-H,O=[N+]([O-])c1cc(CCO)cc(CCc2c[c]ccn2)c1 + hydrogen atom ([H]),112.3
C-H,O=[N+]([O-])c1cc(CCO)cc(CCc2cc[c]cn2)c1 + hydrogen atom ([H]),114.1
C-H,O=[N+]([O-])c1cc(CCO)cc(CCc2ccc[c]n2)c1 + hydrogen atom ([H]),107.6
C-H,O=[N+]([O-])c1[c]c(CCc2ccccn2)cc(CCO)c1 + hydrogen atom ([H]),115.5

### O=[N+]([O-])c1cc(COc2nc[nH]n2)cnn1

bond,radicals formed,bond dissociation enthalpy (kcal/mol)
C-C,O=[N+]([O-])c1c[c]cnn1 + [CH2]Oc1nc[nH]n1,102.3
C-O,[CH2]c1cnnc([N+](=O)[O-])c1 + [O]c1nc[nH]n1,57.5
C-O,[O]Cc1cnnc([N+](=O)[O-])c1 + [c]1nc[nH]n1,111.5
C-H,O=[N+]([O-])c1[c]c(COc2nc[nH]n2)cnn1 + hydrogen atom ([H]),114.0
C-H,O=[N+]([O-])c1cc([CH]Oc2nc[nH]n2)cnn1 + hydrogen atom ([H]),84.5
C-H,O=[N+]([O-])c1cc(COc2n[c][nH]n2)cnn1 + hydrogen atom ([H]),119.0
N-H,O=[N+]([O-])c1cc(COC2=N[N]C=N2)cnn1 + hydrogen atom ([H]),100.9
C-H,O=[N+]([O-])c1cc(COc2nc[nH]n2)[c]nn1 + hydrogen atom ([H]),109.8

### O=[N+]([O-])c1cc(Cl)c[nH]1

bond,radicals formed,bond dissociation enthalpy (kcal/mol)
C-Cl,O=[N+]([O-])c1c[c]c[nH]1 + chlorine atom ([Cl]),100.5
C-H,O=[N+]([O-])c1[c]c(Cl)c[nH]1 + hydrogen atom ([H]),123.2
C-H,O=[N+]([O-])c1cc(Cl)[c][nH]1 + hydrogen atom ([H]),122.1
N-H,O=[N+]([O-])C1=CC(Cl)=C[N]1 + hydrogen atom ([H]),97.9
C-N,O=[N+][O-] + Clc1c[c][nH]c1,80.0

### O=[N+]([O-])c1cc(F)cc(C(O)c2ncc[nH]2)n1

bond,radicals formed,bond dissociation enthalpy (kcal/mol)
C-F,O=[N+]([O-])c1c[c]cc(C(O)c2ncc[nH]2)n1 + fluorine atom ([F]),126.0
C-C,O=[N+]([O-])c1cc(F)c[c]n1 + O[CH]c1ncc[nH]1,91.3
C-O,O=[N+]([O-])c1cc(F)cc([CH]c2ncc[nH]2)n1 + hydroxyl radical ([OH]),79.9
C-C,O=[N+]([O-])c1cc(F)cc([CH]O)n1 + [c]1ncc[nH]1,94.7
C-H,O=[N+]([O-])c1[c]c(F)cc(C(O)c2ncc[nH]2)n1 + hydrogen atom ([H]),118.8
C-H,O=[N+]([O-])c1cc(F)[c]c(C(O)c2ncc[nH]2)n1 + hydrogen atom ([H]),119.0
C-H,O=[N+]([O-])c1cc(F)cc([C](O)c2ncc[nH]2)n1 + hydrogen atom ([H]),70.3
O-H,[O]C(c1cc(F)cc([N+](=O)[O-])n1)c1ncc[nH]1 + hydrogen atom ([H]),114.6
C-H,O=[N+]([O-])c1cc(F)cc(C(O)c2n[c]c[nH]2)n1 + hydrogen atom ([H]),118.5
C-H,O=[N+]([O-])c1cc(F)cc(C(O)c2nc[c][nH]2)n1 + hydrogen atom ([H]),120.9
N-H,O=[N+]([O-])c1cc(F)cc(C(O)C2=NC=C[N]2)n1 + hydrogen atom ([H]),101.9

### O=[N+]([O-])c1cc(O)cs1

bond,radicals formed,bond dissociation enthalpy (kcal/mol)
C-O,O=[N+]([O-])c1c[c]cs1 + hydroxyl radical ([OH]),111.4
C-H,O=[N+]([O-])c1[c]c(O)cs1 + hydrogen atom ([H]),118.8
O-H,[O]c1csc([N+](=O)[O-])c1 + hydrogen atom ([H]),85.2
C-H,O=[N+]([O-])c1cc(O)[c]s1 + hydrogen atom ([H]),118.7
C-N,O=[N+][O-] + Oc1c[c]sc1,74.3